# Calculated geometry (gas phase, Å, at the energy minimum)

## O=[N+]([O-])c1ccnc(S)c1, C5H4N2O2S

14
O=[N+]([O-])c1ccnc(S)c1
C -0.6301 -0.5909 0.3390
N -1.5844 -1.3773 1.1411
C 0.0681 0.4280 0.9472
H 0.6331 -0.2961 -2.7472
H -0.0747 0.6524 1.9925
H 2.5141 2.7589 -0.2598
S 1.8748 2.4526 0.8736
O -2.1835 -2.2756 0.5723
O -1.7104 -1.0771 2.3172
C 0.4517 -0.1147 -1.6970
C -0.4600 -0.8944 -1.0014
C 0.9603 1.1435 0.1411
N 1.1527 0.8842 -1.1509
H -1.0117 -1.6934 -1.4678

Rotational constants (GHz): 2.427, 0.736, 0.565

## FCc1ccc(-c2ccncc2)o1, C10H8FNO

21
FCc1ccc(-c2ccncc2)o1
H 4.2835 -1.2475 -0.0840
C -2.3913 -0.1913 0.2028
C 3.6239 -0.4011 -0.2610
C -3.4766 0.6605 0.3389
O 1.2717 0.1256 -0.0603
C 2.2182 -0.8438 -0.1921
F 3.9216 0.1187 -1.5158
H -0.5527 -2.5844 -0.1311
C 0.2271 -1.8442 -0.1299
C -0.9981 1.7440 0.1590
C 1.6307 -2.0679 -0.2379
C 0.0606 -0.4942 -0.0278
H -0.0324 2.2213 0.0882
N -3.3807 1.9929 0.3890
H -2.0831 3.5845 0.3380
H 2.1402 -3.0097 -0.3390
H -2.5458 -1.2604 0.1727
H 3.8218 0.3829 0.4678
C -1.1107 0.3554 0.1104
C -2.1513 2.5051 0.2977
H -4.4767 0.2538 0.4143

Rotational constants (GHz): 2.170, 0.408, 0.352

## C#CCCSC(=O)CF, C6H7FOS

16
C#CCCSC(=O)CF
H -0.9978 -3.0325 3.8411
S 0.4891 1.5334 -0.1358
C -0.5647 -2.4294 3.0827
H 1.5634 -0.7170 1.4002
C 0.2396 1.4629 -2.8883
H -0.2259 0.9419 2.0165
H -0.6581 1.7978 -3.4053
F 1.0623 2.5422 -2.6660
H 0.7663 0.7332 -3.5010
H 0.4730 -1.4291 0.2161
O -0.9026 -0.1659 -1.6078
H -1.2801 0.2329 0.7835
C -0.2454 0.4083 1.0682
C -0.0620 -1.7613 2.2148
C 0.5151 -0.9128 1.1745
C -0.1724 0.7954 -1.5933

Rotational constants (GHz): 3.933, 0.605, 0.552

## N#CCC1=C[C@H](C(N)=O)C1, C7H8N2O

18
N#CCC1=C[C@H](C(N)=O)C1
H 1.8085 -0.8319 0.6685
C -0.8217 0.2847 0.6704
N -1.9484 3.5239 0.9586
O 0.3587 -1.3861 -2.1708
C -2.0348 2.3736 1.0300
H -2.3361 0.6296 2.1367
H 0.7116 1.7468 -0.0147
C -2.1009 0.9150 1.1098
N 2.5211 -0.8623 -1.7885
C 0.3376 0.7560 0.1995
H 3.2060 -0.4696 -1.1728
H -2.9257 0.5643 0.4870
C 1.2237 -1.0078 -1.4065
C -0.4078 -1.1687 0.5938
H -0.9568 -1.7734 -0.1244
C 0.9435 -0.6319 0.0347
H -0.3236 -1.6864 1.5487
H 2.7450 -0.9758 -2.7600

Rotational constants (GHz): 3.143, 0.663, 0.620

## O=C(Nc1ccccc1)N[C@H]1NCO[C@H]1Oc1cccnc1, C15H16N4O3

38
O=C(Nc1ccccc1)N[C@H]1NCO[C@H]1Oc1cccnc1
H 2.2230 -2.3473 -1.5718
C -3.1805 0.0013 -5.7661
N 1.6468 -0.6954 -0.3899
C 0.5349 1.1115 5.7902
C -3.2040 0.0418 -3.4868
H 0.8265 1.2300 -0.4067
C 0.0898 0.8579 4.4962
O -1.2809 -0.2004 -2.1659
H 2.1909 1.1104 7.1604
H 3.0312 -0.1805 3.1633
C 2.3304 0.1831 3.9048
H -0.1737 1.4719 6.5225
O 0.8290 -1.1484 -2.4812
C 1.3431 -1.7755 -1.2988
C 2.7584 0.4402 5.1983
H 3.7941 0.2746 5.4591
C -1.8236 -0.1466 -3.4248
C 0.5005 0.2018 -0.5759
C 1.8606 0.9086 6.1520
H -3.7499 0.0677 -6.6829
H -0.9407 1.0073 4.2236
H 2.4807 -0.2217 -0.7208
N -0.5828 -0.1769 0.2915
H -1.5019 -0.0994 -0.1123
N -3.8771 0.1138 -4.6295
C 0.9961 0.3908 3.5438
C -1.1025 -0.2794 -4.6014
H 0.5804 -2.4160 -0.8579
H -1.2942 -0.2914 -6.7420
H -0.0401 -0.4694 -4.5932
C -0.5928 0.1220 1.6515
H -3.7673 0.1354 -2.5667
C -1.8088 -0.1943 -5.7974
O -1.6350 0.3197 2.2437
N 0.6586 0.1317 2.2064
H 1.3798 -0.2804 1.6301
H 0.3968 0.8211 -2.6983
C 0.1041 -0.0195 -2.0670

Rotational constants (GHz): 0.895, 0.107, 0.098

## C#CCc1ncccn1, C7H6N2

15
C#CCc1ncccn1
H -1.4349 -1.3385 -1.5249
H 2.6644 2.2792 0.0950
H 0.4205 2.8571 1.0762
N -0.5022 1.1782 0.3281
H -2.4154 -0.2338 -0.5407
C -0.3168 0.0691 -0.3910
N 0.8232 -0.3253 -0.9628
C -1.5647 -1.8374 0.5037
C 1.8779 0.4696 -0.7806
C -1.5944 -2.6548 1.3878
H -1.6241 -3.3771 2.1643
H 2.8030 0.1531 -1.2443
C -1.5100 -0.8370 -0.5619
C 0.5681 1.9561 0.4954
C 1.8053 1.6416 -0.0442

Rotational constants (GHz): 3.978, 1.105, 1.014